**Calculated effects of one substituent (isolated molecules, 298.15 K, from a machine-learned potential, ±1.8 kJ/mol)**

**Bond dissociation enthalpy**

substituent,molecule,product,bond dissociation enthalpy (kJ/mol)
4-aminophenyl,Nc1ccc(CCF)cc1,Nc1ccc([CH]CF)cc1 + [H],370
4-methoxyphenyl,COc1ccc(CCF)cc1,COc1ccc([CH]CF)cc1 + [H],372
4-methylphenyl,Cc1ccc(CCF)cc1,Cc1ccc([CH]CF)cc1 + [H],374
cyano,N#CCCF,N#C[CH]CF + [H],396
dihydroxyboryl,OB(O)CCF,OB(O)[CH]CF + [H],399
methoxycarbonyl,COC(=O)CCF,COC(=O)[CH]CF + [H],401
acetoxy,CC(=O)OCCF,CC(=O)O[CH]CF + [H],409
oxiranyl,FCCC1CO1,FC[CH]C1CO1 + [H],411
cyclobutyl,FCCC1CCC1,FC[CH]C1CCC1 + [H],415
isopropyl,CC(C)CCF,CC(C)[CH]CF + [H],416
hydroxymethyl,OCCCF,OC[CH]CF + [H],422
H,CCF,[CH2]CF + [H],431

**Deprotonation enthalpy**

substituent,molecule,product,deprotonation enthalpy (kJ/mol)
nitro,O=[N+]([O-])C(O)S,O=[N+]([O-])C([O-])S,1387
methylsulfonyl,CS(=O)(=O)C(O)S,CS(=O)(=O)C([O-])S,1403
carboxy,O=C(O)C(O)S,O=C(O)C([O-])S,1404
acetoxy,CC(=O)OC(O)S,CC(=O)OC([O-])S,1425
fluoro,OC(F)S,[O-]C(F)S,1426
trifluoromethyl,OC(S)C(F)(F)F,[O-]C(S)C(F)(F)F,1438
mercapto,OC(S)S,[O-]C(S)S,1438
methylthio,CSC(O)S,CSC([O-])S,1442
2-hydroxyethyl,OCCC(O)S,[O-]C(S)CCO,1451

**Proton affinity**

substituent,molecule,product,proton affinity (kJ/mol)
carboxy,O=Cc1cnc(C(=O)O)nc1,O=Cc1cnc(C(=O)O)[nH+]c1,869
formyl,O=Cc1cnc(C=O)nc1,O=Cc1cnc(C=O)[nH+]c1,869
hydroxy,O=Cc1cnc(O)nc1,O=Cc1cnc(O)[nH+]c1,871
ethynyl,C#Cc1ncc(C=O)cn1,C#Cc1ncc(C=O)c[nH+]1,874
amino,Nc1ncc(C=O)cn1,Nc1ncc(C=O)c[nH+]1,884
vinyl,C=Cc1ncc(C=O)cn1,C=Cc1ncc(C=O)c[nH+]1,890
cyclopropyl,O=Cc1cnc(C2CC2)nc1,O=Cc1cnc(C2CC2)[nH+]c1,890
acetoxy,CC(=O)Oc1ncc(C=O)cn1,CC(=O)Oc1ncc(C=O)c[nH+]1,890
methoxycarbonyl,COC(=O)c1ncc(C=O)cn1,COC(=O)c1ncc(C=O)c[nH+]1,893
methoxy,COc1ncc(C=O)cn1,COc1ncc(C=O)c[nH+]1,893
tert-butyl,CC(C)(C)c1ncc(C=O)cn1,CC(C)(C)c1ncc(C=O)c[nH+]1,901
benzyl,O=Cc1cnc(Cc2ccccc2)nc1,O=Cc1cnc(Cc2ccccc2)[nH+]c1,914